Calculated electron affinities of radicals (gas phase, 298.15 K, ±3 kJ/mol)

{"radical": "CN(C)c1cnncc1S(=O)(=O)[N]c1ccnnc1", "anion": "CN(C)c1cnncc1S(=O)(=O)[N-]c1ccnnc1", "electron_affinity_kj_per_mol": 405}